Effects of one substituent, computed (isolated molecules, 298.15 K, from a machine-learned potential, ±0.6 kcal/mol)

Addition of methanol to the carbonyl group with CO

substituent: molecule | product | reaction enthalpy (kcal/mol)
vinyl: C=CCC(=O)C(O)Oc1ccccc1 | C=CCC(O)(OC)C(O)Oc1ccccc1 | -12.6
hydroxy: O=C(CO)C(O)Oc1ccccc1 | COC(O)(CO)C(O)Oc1ccccc1 | -12.0
H: CC(=O)C(O)Oc1ccccc1 | COC(C)(O)C(O)Oc1ccccc1 | -11.8
2-furyl: O=C(Cc1ccco1)C(O)Oc1ccccc1 | COC(O)(Cc1ccco1)C(O)Oc1ccccc1 | -11.2
carboxy: O=C(O)CC(=O)C(O)Oc1ccccc1 | COC(O)(CC(=O)O)C(O)Oc1ccccc1 | -11.0

Bond dissociation enthalpy

substituent: molecule | product | bond dissociation enthalpy (kcal/mol)
dimethylamino: CN(C)c1cccc(C(=O)OCC2CC2)c1 | CN(C)c1cccc([C]=O)c1 + [O]CC1CC1 | 99.8
amino: Nc1cccc(C(=O)OCC2CC2)c1 | Nc1cccc([C]=O)c1 + [O]CC1CC1 | 99.9
aminomethyl: NCc1cccc(C(=O)OCC2CC2)c1 | NCc1cccc([C]=O)c1 + [O]CC1CC1 | 100.0
methyl: Cc1cccc(C(=O)OCC2CC2)c1 | Cc1cccc([C]=O)c1 + [O]CC1CC1 | 100.0
hydroxymethyl: O=C(OCC1CC1)c1cccc(CO)c1 | O=[C]c1cccc(CO)c1 + [O]CC1CC1 | 100.3

Deprotonation enthalpy

substituent: molecule | product | deprotonation enthalpy (kcal/mol)
carbamoyl: N#CC1CN(C(N)=O)CCO1 | N#C[C-]1CN(C(N)=O)CCO1 | 361.5
trifluoromethyl: N#CC1CN(C(F)(F)F)CCO1 | N#C[C-]1CN(C(F)(F)F)CCO1 | 364.8
carboxy: N#CC1CN(C(=O)O)CCO1 | N#C[C-]1CN(C(=O)O)CCO1 | 364.9
hydroxy: N#CC1CN(O)CCO1 | N#C[C-]1CN(O)CCO1 | 367.6
dimethylamino: CN(C)N1CCOC(C#N)C1 | CN(C)N1CCO[C-](C#N)C1 | 371.7